## Enthalpies of isomers of C9H17NO2, calculated (isolated molecules, 298.15 K, ±0.02 eV)

isomer                       ΔH relative to the lowest isomer listed (eV)
NCCC(=O)C[C@@H](O)C1CCC1     0.000
C=CCCC(=O)C[C@@H](O)N(C)C    0.216
C=C(C)[C@@H](O)CC(=O)CN(C)C  0.318
C#CCC(CN(C)C)(OC)OC          2.208
CC#CC(CN(C)C)(OC)OC          2.268